Computed bond strengths of NC(=O)c1cc(Cl)[nH]n1 (isolated molecules, 298.15 K, ±0.5 kcal/mol)

bond	radicals formed	bond dissociation enthalpy (kcal/mol)
C-H	NC(=O)c1[c]c(Cl)[nH]n1 + hydrogen atom ([H])	123.5
N-H	[NH]C(=O)c1cc(Cl)[nH]n1 + hydrogen atom ([H])	115.5
C-C	N[C]=O + Clc1c[c]n[nH]1	108.0
N-H	NC(=O)C1=N[N]C(Cl)=C1 + hydrogen atom ([H])	104.0
C-N	amino radical ([NH2]) + O=[C]c1cc(Cl)[nH]n1	102.5
C-Cl	NC(=O)c1c[c][nH]n1 + chlorine atom ([Cl])	100.6